**Computed effects of one substituent (isolated molecules, 298.15 K, ±0.5 kcal/mol)**

Bond dissociation enthalpy:

substituent	molecule	product	bond dissociation enthalpy (kcal/mol)
formyl	COCCCC=O	COCC[CH]C=O + [H]	91.0
methylthio	COCCCSC	COCC[CH]SC + [H]	93.2
hydroxy	COCCCO	COCC[CH]O + [H]	93.5
mercapto	COCCCS	COCC[CH]S + [H]	94.6
methoxycarbonyl	COCCCC(=O)OC	COCC[CH]C(=O)OC + [H]	94.6
carbamoyl	COCCCC(N)=O	COCC[CH]C(N)=O + [H]	95.0
dihydroxyboryl	COCCCB(O)O	COCC[CH]B(O)O + [H]	95.2
chloro	COCCCCl	COCC[CH]Cl + [H]	98.2
chloromethyl	COCCCCCl	COCC[CH]CCl + [H]	98.3
hydroxymethyl	COCCCCO	COCC[CH]CO + [H]	98.7
acetoxy	COCCCOC(C)=O	COCC[CH]OC(C)=O + [H]	98.7
carboxymethyl	COCCCCC(=O)O	COCC[CH]CC(=O)O + [H]	98.8
methyl	CCCCOC	C[CH]CCOC + [H]	98.8
2-oxopropyl	COCCCCC(C)=O	COCC[CH]CC(C)=O + [H]	99.1
benzyl	COCCCCc1ccccc1	COCC[CH]Cc1ccccc1 + [H]	99.4
isopropyl	COCCCC(C)C	COCC[CH]C(C)C + [H]	99.5
allyl	C=CCCCCOC	C=CC[CH]CCOC + [H]	99.5
methylsulfonyl	COCCCS(C)(=O)=O	COCC[CH]S(C)(=O)=O + [H]	100.0
propargyl	C#CCCCCOC	C#CC[CH]CCOC + [H]	100.3
H	CCCOC	[CH2]CCOC + [H]	101.6

Deprotonation enthalpy:

substituent	molecule	product	deprotonation enthalpy (kcal/mol)
methylsulfonyl	CS(=O)(=O)CNC(=O)OCCO	CS(=O)(=O)C[N-]C(=O)OCCO	336.2
nitro	O=C(NC[N+](=O)[O-])OCCO	O=C([N-]C[N+](=O)[O-])OCCO	336.3
cyano	N#CCNC(=O)OCCO	N#CC[N-]C(=O)OCCO	336.7
chloro	O=C(NCCl)OCCO	O=C([N-]CCl)OCCO	340.5
trifluoromethyl	O=C(NCC(F)(F)F)OCCO	O=C([N-]CC(F)(F)F)OCCO	340.6
acetoxy	CC(=O)OCNC(=O)OCCO	CC(=O)OC[N-]C(=O)OCCO	343.5
mercapto	O=C(NCS)OCCO	O=C([N-]CS)OCCO	343.8
fluoro	O=C(NCF)OCCO	O=C([N-]CF)OCCO	344.0
ethynyl	C#CCNC(=O)OCCO	C#CC[N-]C(=O)OCCO	346.4
acetyl	CC(=O)CNC(=O)OCCO	CC(=O)C[N-]C(=O)OCCO	347.5
methoxycarbonyl	COC(=O)CNC(=O)OCCO	COC(=O)C[N-]C(=O)OCCO	347.6
benzyl	O=C(NCCc1ccccc1)OCCO	O=C([N-]CCc1ccccc1)OCCO	348.4
phenyl	O=C(NCc1ccccc1)OCCO	O=C([N-]Cc1ccccc1)OCCO	348.5
aminomethyl	NCCNC(=O)OCCO	NCC[N-]C(=O)OCCO	349.6
cyclopropyl	O=C(NCC1CC1)OCCO	O=C([N-]CC1CC1)OCCO	350.1
tert-butyl	CC(C)(C)CNC(=O)OCCO	CC(C)(C)C[N-]C(=O)OCCO	350.6
isopropyl	CC(C)CNC(=O)OCCO	CC(C)C[N-]C(=O)OCCO	350.6
dimethylamino	CN(C)CNC(=O)OCCO	CN(C)C[N-]C(=O)OCCO	350.6
ethyl	CCCNC(=O)OCCO	CCC[N-]C(=O)OCCO	351.5
methyl	CCNC(=O)OCCO	CC[N-]C(=O)OCCO	352.2

Proton affinity:

substituent	molecule	product	proton affinity (kcal/mol)
fluoro	FC1CCCO1	FC1CCC[OH+]1	187.0
chloro	ClC1CCCO1	ClC1CCC[OH+]1	187.8
azido	[N-]=[N+]=NC1CCCO1	[N-]=[N+]=NC1CCC[OH+]1	192.8
nitroamino	O=[N+]([O-])NC1CCCO1	O=[N+]([O-])NC1CCC[OH+]1	193.8
peroxycarboxy	O=C(OO)C1CCCO1	O=C(OO)C1CCC[OH+]1	195.6
hydroperoxy	OOC1CCCO1	OOC1CCC[OH+]1	195.9
hydroxy	OC1CCCO1	OC1CCC[OH+]1	197.2
methylsulfonyloxy	CS(=O)(=O)OC1CCCO1	CS(=O)(=O)OC1CCC[OH+]1	197.4
H	tetrahydrofuran (C1CCOC1)	C1CC[OH+]C1	197.5
methylthio	CSC1CCCO1	CSC1CCC[OH+]1	197.8
carboxy	O=C(O)C1CCCO1	O=C(O)C1CCC[OH+]1	199.6
methyl	CC1CCCO1	CC1CCC[OH+]1	201.0
ethyl	CCC1CCCO1	CCC1CCC[OH+]1	202.1
vinyl	C=CC1CCCO1	C=CC1CCC[OH+]1	202.2
azidocarbonyl	[N-]=[N+]=NC(=O)C1CCCO1	[N-]=[N+]=NC(=O)C1CCC[OH+]1	202.7
phenyl	c1ccc(C2CCCO2)cc1	c1ccc(C2CCC[OH+]2)cc1	204.9
cyclopropyl	C1COC(C2CC2)C1	C1C[OH+]C(C2CC2)C1	205.2
acetyl	CC(=O)C1CCCO1	CC(=O)C1CCC[OH+]1	206.0
benzyl	c1ccc(CC2CCCO2)cc1	c1ccc(CC2CCC[OH+]2)cc1	207.7
dimethoxyphosphoryl	COP(=O)(OC)C1CCCO1	COP(=O)(OC)C1CCC[OH+]1	209.1